**Computed bond dissociation enthalpies (gas phase, 298.15 K, ±0.02 eV)**

3-methylsulfonylpyridine (CS(=O)(=O)c1cccnc1)

{"bond": "C-H", "radicals_formed": "CS(=O)(=O)c1[c]ccnc1 + hydrogen atom ([H])", "bond_dissociation_enthalpy_ev": 4.936}
{"bond": "C-H", "radicals_formed": "CS(=O)(=O)c1c[c]cnc1 + hydrogen atom ([H])", "bond_dissociation_enthalpy_ev": 4.934}
{"bond": "C-H", "radicals_formed": "CS(=O)(=O)c1[c]nccc1 + hydrogen atom ([H])", "bond_dissociation_enthalpy_ev": 4.697}
{"bond": "C-H", "radicals_formed": "CS(=O)(=O)c1cc[c]nc1 + hydrogen atom ([H])", "bond_dissociation_enthalpy_ev": 4.678}
{"bond": "C-H", "radicals_formed": "[CH2]S(=O)(=O)c1cccnc1 + hydrogen atom ([H])", "bond_dissociation_enthalpy_ev": 4.527}
{"bond": "C-S", "radicals_formed": "C[S](=O)=O + [c]1cccnc1", "bond_dissociation_enthalpy_ev": 3.547}
{"bond": "C-S", "radicals_formed": "methyl radical ([CH3]) + O=[S](=O)c1cccnc1", "bond_dissociation_enthalpy_ev": 3.130}

CS(=O)(=O)c1cccnc1-c1ccc(Cl)cc1

{"bond": "C-H", "radicals_formed": "CS(=O)(=O)c1cccnc1-c1c[c]c(Cl)cc1 + hydrogen atom ([H])", "bond_dissociation_enthalpy_ev": 4.969}
{"bond": "C-H", "radicals_formed": "CS(=O)(=O)c1[c]ccnc1-c1ccc(Cl)cc1 + hydrogen atom ([H])", "bond_dissociation_enthalpy_ev": 4.964}
{"bond": "C-H", "radicals_formed": "CS(=O)(=O)c1c[c]cnc1-c1ccc(Cl)cc1 + hydrogen atom ([H])", "bond_dissociation_enthalpy_ev": 4.948}
{"bond": "C-H", "radicals_formed": "CS(=O)(=O)c1cccnc1-c1[c]cc(Cl)cc1 + hydrogen atom ([H])", "bond_dissociation_enthalpy_ev": 4.942}
{"bond": "C-C", "radicals_formed": "CS(=O)(=O)c1[c]nccc1 + Clc1cc[c]cc1", "bond_dissociation_enthalpy_ev": 4.887}
{"bond": "C-H", "radicals_formed": "CS(=O)(=O)c1cc[c]nc1-c1ccc(Cl)cc1 + hydrogen atom ([H])", "bond_dissociation_enthalpy_ev": 4.665}
{"bond": "C-H", "radicals_formed": "[CH2]S(=O)(=O)c1cccnc1-c1ccc(Cl)cc1 + hydrogen atom ([H])", "bond_dissociation_enthalpy_ev": 4.519}
{"bond": "C-Cl", "radicals_formed": "CS(=O)(=O)c1cccnc1-c1cc[c]cc1 + chlorine atom ([Cl])", "bond_dissociation_enthalpy_ev": 4.206}
{"bond": "C-S", "radicals_formed": "C[S](=O)=O + Clc1ccc(-c2[c]cccn2)cc1", "bond_dissociation_enthalpy_ev": 3.337}
{"bond": "C-S", "radicals_formed": "methyl radical ([CH3]) + O=[S](=O)c1cccnc1-c1ccc(Cl)cc1", "bond_dissociation_enthalpy_ev": 3.172}